Distorted molecules: calculated positions (Å), displacements from the relaxed shape (Å), forces (kcal/mol/Å, ±0.2) and work on the way back, half of force times distance (kcal/mol); atoms in the order of the SMILES, hydrogens last

**CC=C=CCSC**

C1: at (-1.149, 1.868, 1.151); moved by (0.084, -0.102, -0.023); force (-204.6, 47.6, 61.4); work (11.7)
C2: at (0.104, 1.844, 0.689); moved by (-0.089, -0.092, -0.012); force (215.6, 24.9, -60.7); work (10.4)
C3: at (0.971, 0.822, 0.429); moved by (0.104, -0.015, -0.047); force (-183.9, 245.7, 32.4); work (12.2)
C4: at (1.499, -0.232, 0.313); moved by (-0.026, 0.036, 0.084); force (135.3, -218.3, -102.3); work (10.0)
C5: at (1.760, -1.049, -1.120); moved by (0.251, -0.098, -0.015); force (-491.4, 109.2, 170.4); work (68.3)
S6: at (0.642, -2.578, -1.068); moved by (-0.013, -0.029, -0.010); force (72.2, -18.3, -7.3); work (0.2)
C7: at (-0.890, -1.940, -0.690); moved by (0.120, 0.027, 0.010); force (-104.5, -32.2, 12.7); work (6.6)
H8: at (-1.924, 2.440, 0.365); moved by (-0.064, -0.072, -0.101); force (43.5, -28.7, 44.7); work (2.6)
H9: at (-1.659, 0.880, 1.332); moved by (-0.031, -0.084, 0.042); force (15.9, 22.3, 1.6); work (1.1)
H10: at (-1.232, 2.596, 2.185); moved by (0.074, 0.114, 0.052); force (1.8, -49.6, -62.1); work (4.4)
H11: at (0.598, 2.907, 0.615); moved by (-0.092, 0.020, 0.071); force (-18.2, -46.6, -0.4); work (-0.4)
H12: at (1.972, -0.618, 1.138); moved by (-0.112, 0.133, 0.116); force (28.1, -31.3, 42.1); work (1.2)
H13: at (1.143, -0.379, -1.757); moved by (0.098, -0.064, 0.101); force (24.0, -9.2, -6.5); work (-1.1)
H14: at (2.547, -1.185, -1.369); moved by (0.025, 0.002, 0.062); force (397.8, -75.3, -118.1); work (-1.2)
H15: at (-1.000, -1.436, 0.281); moved by (0.033, -0.010, 0.038); force (5.9, 3.2, -11.6); work (0.1)
H16: at (-1.360, -1.410, -1.527); moved by (0.014, -0.082, -0.025); force (6.6, 11.2, 8.4); work (0.5)
H17: at (-1.702, -2.877, -0.592); moved by (-0.057, -0.030, 0.035); force (56.1, 45.5, -4.4); work (2.4)

Sum of the work: 129.0 kcal/mol. Energy above the relaxed shape: 117.1 kcal/mol

**CCC(=O)/C=C(\O)B(O)O**

C1: at (-0.775, -0.548, 2.798); moved by (0.051, 0.006, 0.021); force (-53.1, 2.5, -25.6); work (1.6)
C2: at (0.020, -1.459, 1.893); moved by (0.020, 0.013, 0.020); force (-26.0, -13.0, -31.0); work (0.7)
C3: at (0.660, -0.673, 0.789); moved by (-0.043, -0.008, -0.028); force (64.9, 2.2, 33.4); work (1.9)
O4: at (1.897, -0.408, 0.926); moved by (-0.003, -0.029, -0.014); force (-31.9, -0.7, -11.3); work (-0.1)
C5: at (-0.067, -0.193, -0.321); moved by (0.001, 0.005, 0.002); force (-23.0, -5.0, -14.6); work (0.0)
C6: at (0.513, 0.550, -1.300); moved by (0.018, -0.019, -0.008); force (-14.3, 8.7, -1.8); work (0.2)
O7: at (1.775, 0.960, -1.243); moved by (-0.009, 0.016, 0.010); force (9.9, -5.0, 8.2); work (0.0)
B8: at (-0.284, 1.083, -2.562); moved by (-0.020, -0.013, 0.008); force (42.2, 14.0, -16.7); work (0.6)
O9: at (-1.564, 0.770, -2.724); moved by (0.012, -0.025, 0.003); force (-36.2, 11.2, -30.9); work (0.4)
O10: at (0.402, 1.832, -3.510); moved by (-0.002, -0.002, -0.021); force (-12.4, -12.2, 18.9); work (0.2)
H11: at (-0.166, 0.182, 3.283); moved by (0.016, 0.016, 0.005); force (9.5, 8.4, 9.1); work (-0.2)
H12: at (-1.334, -1.161, 3.522); moved by (0.011, -0.026, -0.015); force (6.3, 10.3, -2.2); work (0.1)
H13: at (-1.556, 0.010, 2.158); moved by (0.014, 0.013, -0.045); force (25.2, -16.5, 24.8); work (0.5)
H14: at (-0.650, -2.213, 1.403); moved by (0.003, -0.012, 0.010); force (8.3, 12.7, 12.8); work (0.0)
H15: at (0.766, -1.989, 2.439); moved by (0.011, 0.010, -0.012); force (15.3, -6.6, 6.4); work (0.0)
H16: at (-1.113, -0.475, -0.422); moved by (-0.004, -0.010, -0.003); force (6.0, 3.5, -2.0); work (0.0)
H17: at (2.143, 0.572, -0.393); moved by (-0.019, 0.021, 0.036); force (-1.2, 0.4, -5.8); work (0.1)
H18: at (-1.938, 1.173, -3.551); moved by (-0.002, 0.013, -0.012); force (13.0, -14.9, 28.8); work (0.3)
H19: at (1.320, 1.949, -3.242); moved by (-0.002, -0.008, -0.015); force (-2.4, 0.0, -0.5); work (0.0)

Sum of the work: 6.2 kcal/mol. Energy above the relaxed shape: 6.3 kcal/mol